# Computed conformers (isolated molecules, atoms numbered as in the SMILES, hydrogens last, from a machine-learned potential, ±0.1 kcal/mol)

## NC(=O)[C@@H]1C[C@@H]2CCCO[C@H]2C1

conformer	shape	ΔE (kcal/mol)
1	H13-N1-C2-O3 2°; N1-C2-C4-C5 -100°; C5 on C6 equatorial; C12 on C11 equatorial	0.00
2	H13-N1-C2-O3 -7°; N1-C2-C4-C5 82°; C5 on C6 equatorial; C12 on C11 equatorial	1.67
3	H13-N1-C2-O3 175°; N1-C2-C4-C5 -145°	5.83
4	H13-N1-C2-O3 -170°; N1-C2-C4-C5 83°	7.52

## C#Cc1c(OC(F)(F)F)cc(C(C)=O)c(SC)c1Cl

conformer	shape	ΔE (kcal/mol)
1	C3-C4-O5-C6 103°; C4-O5-C6-F7 68°; C10-C11-C12-C13 -90°; C11-C15-S16-C17 87°	0.00
2	C3-C4-O5-C6 -103°; C4-O5-C6-F7 174°; C10-C11-C12-C13 129°; C11-C15-S16-C17 114°	0.74
3	C3-C4-O5-C6 174°; C4-O5-C6-F7 64°; C10-C11-C12-C13 127°; C11-C15-S16-C17 115°	0.74

## CC(=O)[C@@H]1COC(=O)[C@@H]1Cl

conformer	shape	ΔE (kcal/mol)
1	C1-C2-C4-C5 176°	0.00
2	C1-C2-C4-C5 8°	2.08
3	C1-C2-C4-C5 57°	2.15
4	C1-C2-C4-C5 -150°	2.47

## CC(=O)[C@@H]1COC(=O)[C@H]1Cl

conformer	shape	ΔE (kcal/mol)
1	C1-C2-C4-C5 -143°	0.00
2	C1-C2-C4-C5 -83°	0.69
3	C1-C2-C4-C5 -168°	1.22
4	C1-C2-C4-C5 61°	1.73

## O=CCC(=O)C(=O)Cc1ccc(Cl)cc1

conformer	shape	ΔE (kcal/mol)
1	O1-C2-C3-C4 -6°; C2-C3-C4-O5 115°; C3-C4-C6-O7 -19°; C4-C6-C8-C9 -76°; C6-C8-C9-C10 99°	0.00
2	O1-C2-C3-C4 -10°; C2-C3-C4-O5 110°; C3-C4-C6-O7 -6°; C4-C6-C8-C9 85°; C6-C8-C9-C10 80°	0.12
3	O1-C2-C3-C4 2°; C2-C3-C4-O5 -116°; C3-C4-C6-O7 27°; C4-C6-C8-C9 -175°; C6-C8-C9-C10 99°	0.40

## C[C@@]1(Br)N[C@@H]2SCO[C@H]2[C@@H](CC(=O)n2cccn2)O1

conformer	shape	ΔE (kcal/mol)
1	C9-C10-C11-C12 -78°; C10-C11-C12-O13 -21°; C11-C12-N14-C15 178°	0.00
2	C9-C10-C11-C12 169°; C10-C11-C12-O13 77°; C11-C12-N14-C15 175°	0.50
3	C9-C10-C11-C12 -173°; C10-C11-C12-O13 21°; C11-C12-N14-C15 -177°	0.61
4	C9-C10-C11-C12 -58°; C10-C11-C12-O13 128°; C11-C12-N14-C15 176°	1.74
5	C9-C10-C11-C12 59°; C10-C11-C12-O13 14°; C11-C12-N14-C15 -178°	1.96